Calculated conformers (isolated molecules, atoms numbered as in the SMILES, hydrogens last, ±0.1 kcal/mol)

C=C[C@H](C#CC)OC/C=C/C(C)C

conformer: shape, ΔE (kcal/mol)
1: C1-C2-C3-C4 -6°; C2-C3-O7-C8 -172°; C3-O7-C8-C9 66°; O7-C8-C9-C10 -118°; C9-C10-C11-C12 -122°, 0.00
2: C1-C2-C3-C4 -7°; C2-C3-O7-C8 -169°; C3-O7-C8-C9 173°; O7-C8-C9-C10 124°; C9-C10-C11-C12 -117°, 0.59
3: C1-C2-C3-C4 -3°; C2-C3-O7-C8 68°; C3-O7-C8-C9 -173°; O7-C8-C9-C10 -122°; C9-C10-C11-C12 118°, 0.75
4: C1-C2-C3-C4 -5°; C2-C3-O7-C8 -168°; C3-O7-C8-C9 -178°; O7-C8-C9-C10 2°; C9-C10-C11-C12 -122°, 0.99
5: C1-C2-C3-C4 -6°; C2-C3-O7-C8 -167°; C3-O7-C8-C9 -179°; O7-C8-C9-C10 4°; C9-C10-C11-C12 0°, 1.00

C=C[C@H](C#CC)OC/C=C\C(C)C

1: C1-C2-C3-C4 -6°; C2-C3-O7-C8 -173°; C3-O7-C8-C9 66°; O7-C8-C9-C10 -115°; C9-C10-C11-C12 -121°, 0.00
2: C1-C2-C3-C4 -117°; C2-C3-O7-C8 -180°; C3-O7-C8-C9 64°; O7-C8-C9-C10 -119°; C9-C10-C11-C12 119°, 0.19
3: C1-C2-C3-C4 125°; C2-C3-O7-C8 -176°; C3-O7-C8-C9 66°; O7-C8-C9-C10 -115°; C9-C10-C11-C12 -120°, 0.32
4: C1-C2-C3-C4 -7°; C2-C3-O7-C8 -167°; C3-O7-C8-C9 -173°; O7-C8-C9-C10 72°; C9-C10-C11-C12 -107°, 1.36
5: C1-C2-C3-C4 -117°; C2-C3-O7-C8 -176°; C3-O7-C8-C9 63°; O7-C8-C9-C10 62°; C9-C10-C11-C12 132°, 1.56

COCCC(=O)[C@H](O)P(C)C

1: C1-O2-C3-C4 -175°; O2-C3-C4-C5 66°; C3-C4-C5-O6 40°; C4-C5-C7-O8 -170°; C5-C7-O8-H20 -7°; hydrogen bond O8-H···O6 1.97 Å, 0.00
2: C1-O2-C3-C4 177°; O2-C3-C4-C5 -62°; C3-C4-C5-O6 -70°; C4-C5-C7-O8 -169°; C5-C7-O8-H20 -6°; hydrogen bond O8-H···O6 1.99 Å, 0.17
3: C1-O2-C3-C4 -76°; O2-C3-C4-C5 -70°; C3-C4-C5-O6 -110°; C4-C5-C7-O8 -173°; C5-C7-O8-H20 -5°; hydrogen bond O8-H···O6 1.96 Å, 1.63
4: C1-O2-C3-C4 78°; O2-C3-C4-C5 176°; C3-C4-C5-O6 10°; C4-C5-C7-O8 -169°; C5-C7-O8-H20 -9°; hydrogen bond O8-H···O6 1.97 Å, 2.67
5: C1-O2-C3-C4 -76°; O2-C3-C4-C5 77°; C3-C4-C5-O6 -133°; C4-C5-C7-O8 -176°; C5-C7-O8-H20 -6°; hydrogen bond O8-H···O6 1.95 Å, 3.23

CSc1cccc(NC(=O)CC(C)C)c1

1: C1-S2-C3-C4 179°; C6-C7-N8-C9 -177°; C7-N8-C9-O10 0°; N8-C9-C11-C12 -127°; C9-C11-C12-C13 -172°, 0.00
2: C1-S2-C3-C4 -177°; C6-C7-N8-C9 -177°; C7-N8-C9-O10 -3°; N8-C9-C11-C12 146°; C9-C11-C12-C13 -65°, 0.10
3: C1-S2-C3-C4 -1°; C6-C7-N8-C9 -179°; C7-N8-C9-O10 2°; N8-C9-C11-C12 -134°; C9-C11-C12-C13 65°, 0.95
4: C1-S2-C3-C4 180°; C6-C7-N8-C9 -172°; C7-N8-C9-O10 -4°; N8-C9-C11-C12 -96°; C9-C11-C12-C13 -61°, 1.18
5: C1-S2-C3-C4 0°; C6-C7-N8-C9 177°; C7-N8-C9-O10 3°; N8-C9-C11-C12 76°; C9-C11-C12-C13 59°, 1.71